Calculated conformers of CO[C@@H]1C=C[C@@H](C2CC2)C=C1 (isolated molecules, atoms numbered as in the SMILES, hydrogens last, ±0.4 kJ/mol)

| conformer | shape | relative energy (kJ/mol) |
| --- | --- | --- |
| 1 | C1-O2-C3-C4 63°; C5-C6-C7-C8 -82° | 0.00 |
| 2 | C1-O2-C3-C4 -161°; C5-C6-C7-C8 -152° | 5.02 |
| 3 | C1-O2-C3-C4 64°; C5-C6-C7-C8 -30° | 5.10 |
| 4 | C1-O2-C3-C4 -161°; C5-C6-C7-C8 44° | 9.59 |